Heats of reaction, calculated (gas phase, 298.15 K, ±3 kJ/mol):

reaction: heat of reaction (kJ/mol), ΔG (kJ/mol), log10 K
- NCC1CCC(Cc2ccccc2)C1 + C ⇌ CC1CCC(CN)C1 + Cc1ccccc1: 13.8, 1.1, -0.2
- OCc1coc(CO)n1 + ClCl ⇌ OCc1coc(C(O)Cl)n1 + Cl: -128.5, -124.1, 21.7
- C=CC(OCC=CC(=O)O)OC(F)(F)F + C ⇌ C=C + CC(OCC=CC(=O)O)OC(F)(F)F: 9.3, 6.3, -1.1